Bond dissociation enthalpies (computed, isolated molecules, 298.15 K, machine-learned potential, ±0.018 eV)

C=NCC(=C)C:

{"bond": "C-N", "radicals_formed": "C=[N] + [CH2]C(=C)C", "bond_dissociation_enthalpy_ev": 2.601}
{"bond": "C-C", "radicals_formed": "[CH2]N=C + C=[C]C", "bond_dissociation_enthalpy_ev": 3.732}
{"bond": "C-C", "radicals_formed": "C=[C]CN=C + [CH3]", "bond_dissociation_enthalpy_ev": 4.366}
{"bond": "C-H", "radicals_formed": "[CH]=NCC(=C)C + [H]", "bond_dissociation_enthalpy_ev": 4.216}
{"bond": "C-H", "radicals_formed": "C=N[CH]C(=C)C + [H]", "bond_dissociation_enthalpy_ev": 3.318}
{"bond": "C-H", "radicals_formed": "[CH]=C(C)CN=C + [H]", "bond_dissociation_enthalpy_ev": 4.861}
{"bond": "C-H", "radicals_formed": "[CH2]C(=C)CN=C + [H]", "bond_dissociation_enthalpy_ev": 3.870}

C=NCC(=O)O:

{"bond": "C-N", "radicals_formed": "C=[N] + [CH2]C(=O)O", "bond_dissociation_enthalpy_ev": 2.941}
{"bond": "C-C", "radicals_formed": "[CH2]N=C + O=[C]O", "bond_dissociation_enthalpy_ev": 3.415}
{"bond": "C-O", "radicals_formed": "C=NC[C]=O + [OH]", "bond_dissociation_enthalpy_ev": 4.764}
{"bond": "C-H", "radicals_formed": "[CH]=NCC(=O)O + [H]", "bond_dissociation_enthalpy_ev": 4.280}
{"bond": "C-H", "radicals_formed": "C=N[CH]C(=O)O + [H]", "bond_dissociation_enthalpy_ev": 3.624}
{"bond": "O-H", "radicals_formed": "C=NCC([O])=O + [H]", "bond_dissociation_enthalpy_ev": 4.817}

C=NCC(C)(C)C:

{"bond": "C-N", "radicals_formed": "C=[N] + [CH2]C(C)(C)C", "bond_dissociation_enthalpy_ev": 3.237}
{"bond": "C-C", "radicals_formed": "[CH2]N=C + C[C](C)C", "bond_dissociation_enthalpy_ev": 3.274}
{"bond": "C-C", "radicals_formed": "C=NC[C](C)C + [CH3]", "bond_dissociation_enthalpy_ev": 3.826}
{"bond": "C-H", "radicals_formed": "[CH]=NCC(C)(C)C + [H]", "bond_dissociation_enthalpy_ev": 4.200}
{"bond": "C-H", "radicals_formed": "C=N[CH]C(C)(C)C + [H]", "bond_dissociation_enthalpy_ev": 3.737}
{"bond": "C-H", "radicals_formed": "[CH2]C(C)(C)CN=C + [H]", "bond_dissociation_enthalpy_ev": 4.445}

C=NCC(F)(F)F:

{"bond": "C-N", "radicals_formed": "C=[N] + [CH2]C(F)(F)F", "bond_dissociation_enthalpy_ev": 3.206}
{"bond": "C-C", "radicals_formed": "[CH2]N=C + F[C](F)F", "bond_dissociation_enthalpy_ev": 3.751}
{"bond": "C-F", "radicals_formed": "C=NC[C](F)F + [F]", "bond_dissociation_enthalpy_ev": 5.522}
{"bond": "C-H", "radicals_formed": "[CH]=NCC(F)(F)F + [H]", "bond_dissociation_enthalpy_ev": 4.251}
{"bond": "C-H", "radicals_formed": "C=N[CH]C(F)(F)F + [H]", "bond_dissociation_enthalpy_ev": 3.909}

C=NCC(F)F:

{"bond": "C-N", "radicals_formed": "C=[N] + [CH2]C(F)F", "bond_dissociation_enthalpy_ev": 3.248}
{"bond": "C-C", "radicals_formed": "[CH2]N=C + F[CH]F", "bond_dissociation_enthalpy_ev": 3.593}
{"bond": "C-F", "radicals_formed": "C=NC[CH]F + [F]", "bond_dissociation_enthalpy_ev": 5.267}
{"bond": "C-H", "radicals_formed": "[CH]=NCC(F)F + [H]", "bond_dissociation_enthalpy_ev": 4.260}
{"bond": "C-H", "radicals_formed": "C=N[CH]C(F)F + [H]", "bond_dissociation_enthalpy_ev": 3.981}
{"bond": "C-H", "radicals_formed": "C=NC[C](F)F + [H]", "bond_dissociation_enthalpy_ev": 4.457}

C=NCC1CC1:

{"bond": "C-N", "radicals_formed": "C=[N] + [CH2]C1CC1", "bond_dissociation_enthalpy_ev": 3.064}
{"bond": "C-C", "radicals_formed": "[CH2]N=C + [CH]1CC1", "bond_dissociation_enthalpy_ev": 3.750}
{"bond": "C-H", "radicals_formed": "[CH]=NCC1CC1 + [H]", "bond_dissociation_enthalpy_ev": 4.201}
{"bond": "C-H", "radicals_formed": "C=N[CH]C1CC1 + [H]", "bond_dissociation_enthalpy_ev": 3.582}
{"bond": "C-H", "radicals_formed": "C=NC[C]1CC1 + [H]", "bond_dissociation_enthalpy_ev": 4.659}
{"bond": "C-H", "radicals_formed": "C=NCC1[CH]C1 + [H]", "bond_dissociation_enthalpy_ev": 4.717}